Electron affinities of radicals, computed (gas phase, 298.15 K, ±2 kJ/mol)

radical: anion, electron affinity (kJ/mol)
CC(C)CCC[CH]C#N: CC(C)CCC[CH-]C#N, 141